# Conformers (calculated, gas phase, atoms numbered as in the SMILES, hydrogens last, ±0.004 eV)

## NCC(=O)c1c(N)cc(O)c(C(=O)[C@@H]2CS[C@H](N)C2)c1NO

conformer	shape	ΔE (eV)
1	H23-N1-C2-C3 -173°; N1-C2-C3-O4 62°; C2-C3-C5-C6 -135°; C5-C6-N7-H27 -22°; C8-C9-O10-H30 -175°; hydrogen bond N7-H···O4 1.98 Å; hydrogen bond O10-H···O13 1.63 Å; hydrogen bond O22-H···N1 1.82 Å	0.000
2	H23-N1-C2-C3 -175°; N1-C2-C3-O4 83°; C2-C3-C5-C6 30°; C5-C6-N7-H27 24°; C8-C9-O10-H30 175°; hydrogen bond N7-H···N1 1.97 Å; hydrogen bond O10-H···O13 1.69 Å; hydrogen bond N21-H···O4 1.82 Å	0.134
3	H23-N1-C2-C3 -175°; N1-C2-C3-O4 84°; C2-C3-C5-C6 29°; C5-C6-N7-H27 166°; C8-C9-O10-H30 172°; hydrogen bond N7-H···N1 1.97 Å; hydrogen bond O10-H···O13 1.72 Å; hydrogen bond N21-H···O4 1.81 Å	0.253
4	H23-N1-C2-C3 -66°; N1-C2-C3-O4 -141°; C2-C3-C5-C6 41°; C5-C6-N7-H27 36°; C8-C9-O10-H30 173°; hydrogen bond O10-H···O13 1.71 Å; hydrogen bond N21-H···O4 1.87 Å	0.277
5	H23-N1-C2-C3 -52°; N1-C2-C3-O4 67°; C2-C3-C5-C6 131°; C5-C6-N7-H27 22°; C8-C9-O10-H30 -1°; hydrogen bond N7-H···O4 1.94 Å; hydrogen bond N21-H···O13 1.77 Å	0.341

## NCC(=O)c1cccc(S(=O)(=O)N[C@@H]2CCC[C@H](C(N)=O)SC2)c1

conformer	shape	ΔE (eV)
1	H25-N1-C2-C3 62°; N1-C2-C3-O4 2°; C2-C3-C5-C6 179°; C8-C9-S10-O11 -13°; C9-S10-N13-C14 -80°	0.000
2	H25-N1-C2-C3 -57°; N1-C2-C3-O4 1°; C2-C3-C5-C6 -173°; C8-C9-S10-O11 78°; C9-S10-N13-C14 -121°	0.034
3	H25-N1-C2-C3 26°; N1-C2-C3-O4 -10°; C2-C3-C5-C6 -2°; C8-C9-S10-O11 154°; C9-S10-N13-C14 -94°	0.085
4	H25-N1-C2-C3 -55°; N1-C2-C3-O4 2°; C2-C3-C5-C6 179°; C8-C9-S10-O11 -174°; C9-S10-N13-C14 -148°	0.102
5	H25-N1-C2-C3 -58°; N1-C2-C3-O4 -108°; C2-C3-C5-C6 15°; C8-C9-S10-O11 -165°; C9-S10-N13-C14 85°	0.137

## NCC(=O)c1cn[nH]c1C(=O)c1nnsn1

conformer	shape	ΔE (eV)
1	H17-N1-C2-C3 57°; N1-C2-C3-O4 1°; C2-C3-C5-C6 23°; N8-C9-C10-O11 21°; C9-C10-C12-N13 40°	0.000
2	H17-N1-C2-C3 -30°; N1-C2-C3-O4 16°; C2-C3-C5-C6 30°; N8-C9-C10-O11 20°; C9-C10-C12-N13 39°	0.032
3	H17-N1-C2-C3 54°; N1-C2-C3-O4 -3°; C2-C3-C5-C6 -22°; N8-C9-C10-O11 -21°; C9-C10-C12-N13 140°	0.035
4	H17-N1-C2-C3 -71°; N1-C2-C3-O4 -19°; C2-C3-C5-C6 120°; N8-C9-C10-O11 171°; C9-C10-C12-N13 6°; hydrogen bond N8-H···N13 2.10 Å	0.076
5	H17-N1-C2-C3 -59°; N1-C2-C3-O4 -12°; C2-C3-C5-C6 -158°; N8-C9-C10-O11 -172°; C9-C10-C12-N13 -7°; hydrogen bond N8-H···N13 2.02 Å	0.082

## NCC(=O)n1nnc(C#C[C@@H]2OCC[C@@H]3OCC[C@@H]3O2)n1

conformer	shape	ΔE (eV)
1	H22-N1-C2-C3 -61°; N1-C2-C3-O4 -2°; C2-C3-N5-N6 -2°	0.000
2	H22-N1-C2-C3 -60°; N1-C2-C3-O4 -1°; C2-C3-N5-N6 -1°	0.002
3	H22-N1-C2-C3 -59°; N1-C2-C3-O4 0°; C2-C3-N5-N6 0°	0.004
4	H22-N1-C2-C3 -58°; N1-C2-C3-O4 0°; C2-C3-N5-N6 -180°	0.006
5	H22-N1-C2-C3 -160°; N1-C2-C3-O4 13°; C2-C3-N5-N6 -178°	0.072

## NCC(=O)n1nnc(C#C[C@@H]2OCC[C@@H]3OCC[C@H]3O2)n1

conformer	shape	ΔE (eV)
1	H22-N1-C2-C3 -60°; N1-C2-C3-O4 -1°; C2-C3-N5-N6 179°	0.000
2	H22-N1-C2-C3 41°; N1-C2-C3-O4 -14°; C2-C3-N5-N6 176°	0.064
3	H22-N1-C2-C3 -41°; N1-C2-C3-O4 14°; C2-C3-N5-N6 -178°	0.064
4	H22-N1-C2-C3 40°; N1-C2-C3-O4 -15°; C2-C3-N5-N6 176°	0.066
5	H22-N1-C2-C3 59°; N1-C2-C3-O4 -1°; C2-C3-N5-N6 0°	0.121

## NCC(=O)n1nnc(C#C[C@@H]2OCC[C@H]3OCC[C@@H]3O2)n1

conformer	shape	ΔE (eV)
1	H22-N1-C2-C3 59°; N1-C2-C3-O4 0°; C2-C3-N5-N6 0°	0.000
2	H22-N1-C2-C3 -59°; N1-C2-C3-O4 0°; C2-C3-N5-N6 -1°	0.002
3	H22-N1-C2-C3 -58°; N1-C2-C3-O4 -1°; C2-C3-N5-N6 -178°	0.017
4	H22-N1-C2-C3 57°; N1-C2-C3-O4 -1°; C2-C3-N5-N6 180°	0.018